Computed vibrations (gas phase, harmonic):

FC(F)(F)c1cccc2ccc(Cl)cc12, C11H6ClF3

Vibrational wavenumbers, cm⁻¹: 58, 74, 120, 122, 188, 238, 255, 317, 346, 349, 384, 434, 461, 506, 521, 532, 598, 602, 642, 663, 684, 748, 765, 797, 849, 857, 866, 896, 944, 978, 997, 1003, 1080, 1119, 1157, 1162, 1173, 1193, 1217, 1244, 1284, 1346, 1361, 1407, 1413, 1480, 1487, 1542, 1630, 1642, 1672, 3182, 3187, 3206, 3217, 3224, 3235
Zero-point energy: 89.6 kcal/mol
Entropy at 298.15 K (vibrations below 60 cm^-1 counted as 60): 449.9 J/(mol K)
Rotational constants (GHz): 0.768, 0.429, 0.289

FC(F)(F)c1cccc2ccc(S)cc12, C11H7F3S

Vibrational wavenumbers, cm⁻¹: 59, 74, 117, 122, 171, 188, 232, 252, 316, 336, 348, 384, 430, 455, 506, 521, 531, 599, 602, 639, 664, 684, 748, 763, 799, 845, 857, 862, 880, 941, 943, 977, 994, 1004, 1081, 1126, 1158, 1168, 1169, 1194, 1217, 1248, 1292, 1347, 1362, 1410, 1418, 1482, 1487, 1541, 1630, 1642, 1671, 2716, 3180, 3182, 3197, 3206, 3217, 3224
Zero-point energy: 94.9 kcal/mol
Entropy at 298.15 K (vibrations below 60 cm^-1 counted as 60): 461.4 J/(mol K)
Rotational constants (GHz): 0.771, 0.432, 0.291

Fc1ccc2cccc(Cc3ccccc3)c2c1, C17H13F

Vibrational wavenumbers, cm⁻¹: 25, 35, 53, 109, 157, 176, 222, 253, 292, 333, 374, 410, 420, 434, 465, 486, 512, 524, 544, 569, 616, 629, 676, 708, 716, 730, 756, 766, 786, 819, 848, 860, 880, 885, 911, 926, 942, 959, 970, 988, 989, 1006, 1018, 1050, 1061, 1088, 1102, 1147, 1172, 1181, 1193, 1200, 1212, 1222, 1238, 1274, 1279, 1307, 1343, 1371, 1371, 1408, 1412, 1479, 1484, 1489, 1501, 1532, 1556, 1632, 1632, 1649, 1652, 1678, 3031, 3071, 3166, 3171, 3174, 3178, 3184, 3186, 3195, 3202, 3207, 3216, 3216
Zero-point energy: 155.7 kcal/mol
Entropy at 298.15 K (vibrations below 60 cm^-1 counted as 60): 486.5 J/(mol K)
Rotational constants (GHz): 0.606, 0.334, 0.249

Fc1cccc2ccc(-c3ccccc3)cc12, C16H11F

Vibrational wavenumbers, cm⁻¹: 52, 56, 86, 151, 176, 219, 252, 271, 324, 393, 412, 428, 472, 499, 523, 539, 551, 576, 588, 626, 678, 705, 710, 729, 755, 772, 803, 848, 859, 864, 897, 902, 914, 938, 979, 988, 990, 1006, 1016, 1038, 1055, 1061, 1094, 1102, 1168, 1173, 1181, 1202, 1231, 1255, 1290, 1301, 1313, 1347, 1364, 1408, 1421, 1469, 1484, 1498, 1534, 1549, 1620, 1628, 1648, 1655, 1686, 3176, 3179, 3182, 3184, 3191, 3196, 3198, 3203, 3203, 3209, 3217
Zero-point energy: 137.9 kcal/mol
Entropy at 298.15 K (vibrations below 60 cm^-1 counted as 60): 463.2 J/(mol K)
Rotational constants (GHz): 1.232, 0.254, 0.216